# Calculated bond lengths and angles of C=CC/C(=N/O)C(=O)OC (isolated molecules, atoms numbered as in the SMILES, hydrogens last)

bond,length (Å)
C1=C2,1.331
C2-C3,1.501
C3-C4,1.499
C4=N5,1.275
N5-O6,1.399
C4-C7,1.503
C7=O8,1.204
C7-O9,1.330
O9-C10,1.434

angle,value (degrees)
C1-C2-C3,123.7
C2-C3-C4,111.3
C3-C4-N5,119.2
C3-C4-C7,116.9
N5-C4-C7,123.8
C4-N5-O6,111.6
C4-C7-O8,122.6
C4-C7-O9,112.2
O8-C7-O9,125.2
C7-O9-C10,114.3